Relaxed molecules, calculated positions (Å). Atoms in the order of the SMILES, hydrogens last

# CC(=O)OC[C@@H](C)OC(=O)C[SiH3]

atom,x (Å),y (Å),z (Å)
C1,-0.667,-1.849,2.351
C2,0.547,-1.066,1.965
O3,1.246,-0.435,2.713
O4,0.763,-1.130,0.629
C5,1.795,-0.269,0.143
C6,1.286,1.148,-0.017
C7,2.341,2.051,-0.610
O8,0.182,1.109,-0.943
C9,-1.055,0.995,-0.415
O10,-1.302,1.062,0.763
C11,-2.060,0.721,-1.485
Si12,-2.176,-1.133,-1.809
H13,-1.535,-1.219,2.160
H14,-0.622,-2.090,3.408
H15,-0.757,-2.750,1.749
H16,2.074,-0.675,-0.827
H17,2.647,-0.286,0.821
H18,0.927,1.524,0.938
H19,3.201,2.105,0.055
H20,1.945,3.055,-0.747
H21,2.670,1.672,-1.579
H22,-3.032,1.083,-1.156
H23,-1.773,1.214,-2.412
H24,-0.888,-1.638,-2.316
H25,-3.227,-1.367,-2.818
H26,-2.530,-1.833,-0.561

# CC(=O)CC[C@@H](C#N)CC(=O)O

atom,x (Å),y (Å),z (Å)
C1,-1.508,3.322,-0.392
C2,-1.390,1.890,0.055
O3,-2.184,1.040,-0.286
C4,-0.221,1.565,0.964
C5,-0.032,0.076,1.195
C6,0.404,-0.683,-0.064
C7,1.655,-0.113,-0.580
N8,2.645,0.371,-0.933
C9,0.578,-2.170,0.228
C10,0.800,-2.982,-1.020
O11,0.662,-2.585,-2.144
O12,1.159,-4.246,-0.722
H13,-2.449,3.473,-0.910
H14,-0.680,3.555,-1.060
H15,-1.434,3.996,0.461
H16,0.682,2.023,0.556
H17,-0.408,2.073,1.914
H18,-0.973,-0.360,1.530
H19,0.709,-0.079,1.980
H20,-0.353,-0.564,-0.838
H21,-0.326,-2.550,0.708
H22,1.402,-2.347,0.918
H23,1.262,-4.707,-1.564

# O=P(O)(O)c1ncccc1S

atom,x (Å),y (Å),z (Å)
O1,2.537,-0.022,1.452
P2,1.095,-0.021,1.705
O3,0.595,-1.347,2.417
O4,0.505,1.113,2.602
C5,0.080,0.144,0.212
N6,-0.936,1.010,0.353
C7,-1.772,1.191,-0.668
C8,-1.628,0.514,-1.874
C9,-0.565,-0.357,-2.032
C10,0.326,-0.554,-0.976
S11,1.660,-1.678,-1.202
H12,1.226,-2.063,2.298
H13,-0.270,1.491,2.143
H14,-2.576,1.896,-0.513
H15,-2.328,0.685,-2.679
H16,-0.408,-0.875,-2.969
H17,2.460,-1.126,-0.270